Geometry and vibrations (computed, isolated molecules, Å, at the energy minimum):

**OCc1ccccc1O[C@@H]1C[C@@H]2CCNCC[C@H]21, C15H21NO2**

39
C15H21NO2
C -3.429 -0.857 -1.402
H -3.204 2.437 -4.719
H 4.131 -0.844 0.671
H 1.954 0.936 -1.450
C 0.696 -0.272 1.138
C -2.737 1.975 -3.862
C 0.465 0.164 2.566
C 0.205 0.563 -0.044
H 2.524 0.834 0.988
H -1.023 3.262 -3.885
H -2.777 -1.733 -1.463
C -2.781 0.301 -2.109
C -3.360 0.911 -3.211
H 0.038 2.212 -1.932
H 1.142 -0.292 4.549
O -1.046 0.139 -0.551
C -0.913 1.845 -2.284
H 0.365 -1.303 0.973
H -2.908 -0.364 0.379
H 1.333 -0.733 -1.364
C -1.517 2.436 -3.394
N 2.648 -0.836 3.226
O -3.744 -0.575 -0.047
C 2.951 -1.830 2.193
H -0.599 0.138 2.816
H 2.160 -2.590 2.161
C 1.492 0.191 -0.806
H 0.168 1.628 0.203
C 1.225 -0.720 3.550
H -4.370 -1.101 -1.891
C -1.547 0.785 -1.649
H 0.807 1.196 2.677
C 2.122 -0.093 0.576
C 3.114 -1.218 0.797
H -4.317 0.547 -3.565
H 2.965 -2.004 0.052
H 0.748 -1.711 3.579
H 3.871 -2.348 2.464
H 3.148 -1.075 4.068

Vibrational wavenumbers, cm⁻¹: 28, 38, 52, 100, 114, 122, 149, 170, 194, 200, 273, 299, 328, 345, 380, 402, 405, 444, 457, 471, 490, 534, 540, 546, 597, 616, 664, 738, 744, 763, 771, 797, 829, 854, 861, 871, 898, 916, 940, 946, 951, 978, 989, 1028, 1049, 1055, 1061, 1068, 1082, 1095, 1114, 1131, 1141, 1150, 1177, 1182, 1192, 1209, 1211, 1226, 1239, 1243, 1265, 1270, 1271, 1283, 1305, 1319, 1329, 1345, 1348, 1370, 1375, 1377, 1384, 1402, 1421, 1435, 1441, 1482, 1485, 1490, 1492, 1497, 1503, 1505, 1509, 1531, 1639, 1654, 2946, 2972, 3014, 3023, 3025, 3030, 3035, 3057, 3062, 3072, 3074, 3082, 3086, 3110, 3128, 3176, 3189, 3208, 3222, 3567, 3811
Zero-point energy: 214.5 kcal/mol
Entropy at 298.15 K (vibrations below 60 cm^-1 counted as 60): 531.5 J/(mol K)
Rotational constants (GHz): 0.904, 0.210, 0.186

**OCc1ccccc1O[C@@H]1C[C@H]2CCNCC[C@@H]21, C15H21NO2**

39
C15H21NO2
C -2.228 0.110 0.828
C 0.346 1.229 -1.329
H 3.312 -2.151 -3.460
C 3.148 -3.148 -0.232
C 1.496 -2.540 1.584
H 3.657 -3.782 0.482
H -1.291 3.486 1.974
H -1.614 -0.628 1.348
H -0.368 -2.532 1.109
C -1.897 3.463 1.056
C 2.956 -2.239 -2.444
H -1.535 3.358 -1.059
C -0.421 -0.102 -1.150
O 0.191 -3.097 1.650
H -3.135 -0.394 0.492
C 3.624 -3.047 -1.538
H 0.058 1.723 -2.258
C 1.820 -1.527 -2.058
H 1.430 1.177 -1.261
C -0.976 3.203 -0.132
C 1.361 -1.635 -0.751
H -3.731 2.893 1.689
H -0.161 3.931 -0.111
H 4.504 -3.596 -1.841
H 1.507 -1.548 2.046
H -3.402 0.888 2.454
O 0.254 -0.991 -0.270
H -1.723 1.398 2.481
H -0.745 -0.645 -2.039
H 1.315 -0.896 -2.773
H -2.354 4.446 0.943
C -1.483 0.682 -0.360
C -0.439 1.791 -0.121
C -2.581 1.224 1.820
C 2.023 -2.449 0.180
N -2.975 2.477 1.168
H 2.136 -3.194 2.172
H -2.199 1.071 -1.087
H 0.118 1.593 0.799

Vibrational wavenumbers, cm⁻¹: 31, 43, 60, 101, 107, 135, 148, 177, 191, 219, 272, 298, 327, 335, 374, 397, 414, 450, 464, 476, 504, 517, 546, 554, 607, 623, 714, 734, 747, 763, 765, 799, 840, 853, 868, 872, 906, 926, 937, 947, 962, 969, 978, 990, 1016, 1033, 1056, 1060, 1069, 1094, 1126, 1131, 1141, 1161, 1174, 1178, 1188, 1208, 1212, 1225, 1238, 1247, 1264, 1270, 1280, 1290, 1302, 1319, 1330, 1343, 1348, 1366, 1372, 1375, 1383, 1398, 1414, 1429, 1436, 1479, 1482, 1486, 1492, 1493, 1502, 1505, 1509, 1530, 1639, 1653, 2945, 2974, 3012, 3020, 3038, 3042, 3052, 3055, 3066, 3070, 3078, 3080, 3094, 3110, 3128, 3176, 3188, 3207, 3219, 3567, 3809
Zero-point energy: 214.6 kcal/mol
Entropy at 298.15 K (vibrations below 60 cm^-1 counted as 60): 529.3 J/(mol K)
Rotational constants (GHz): 0.878, 0.237, 0.202

**OCc1cccn1/C=C\c1ccccc1, C13H13NO**

28
C13H13NO
C 3.962 -0.177 -0.739
C 2.254 -1.724 -1.437
H -2.338 -0.669 2.390
H 3.396 1.173 0.833
H 4.229 -1.661 -2.267
H -0.078 -2.810 -0.584
C -0.002 -1.742 -0.420
C 1.350 -1.172 -0.526
C -2.146 0.873 0.918
C -2.946 0.082 1.888
C 1.784 -0.127 0.298
H -4.499 -0.029 0.728
N -1.329 0.272 -0.020
H -0.105 0.978 -1.616
C -1.207 2.466 -0.377
H -2.069 -1.684 -0.020
H -2.604 2.968 1.306
H 4.966 0.211 -0.824
H -3.338 0.761 2.647
O -4.002 -0.651 1.264
C -2.081 2.231 0.721
C 3.547 -1.227 -1.550
C -1.156 -1.120 -0.146
C 3.078 0.364 0.190
H 1.107 0.299 1.024
H -0.942 3.417 -0.803
H 1.935 -2.545 -2.067
C -0.765 1.245 -0.812

Vibrational wavenumbers, cm⁻¹: 23, 36, 67, 94, 148, 156, 162, 237, 267, 324, 358, 410, 415, 448, 507, 560, 609, 622, 628, 668, 707, 719, 738, 750, 772, 798, 816, 860, 876, 883, 915, 943, 959, 977, 990, 1006, 1017, 1035, 1039, 1050, 1089, 1102, 1173, 1173, 1186, 1202, 1211, 1238, 1270, 1323, 1346, 1351, 1360, 1401, 1422, 1444, 1468, 1484, 1509, 1525, 1534, 1602, 1624, 1651, 1702, 3045, 3101, 3166, 3174, 3182, 3191, 3199, 3200, 3209, 3243, 3258, 3279, 3828
Zero-point energy: 144.5 kcal/mol
Entropy at 298.15 K (vibrations below 60 cm^-1 counted as 60): 474.9 J/(mol K)
Rotational constants (GHz): 1.343, 0.348, 0.305